# Effects of one substituent, calculated (gas phase, 298.15 K, ±2 kJ/mol)

## Bond dissociation enthalpy

| substituent | molecule | product | bond dissociation enthalpy (kJ/mol) |
| --- | --- | --- | --- |
| aminomethyl | COC(O)(CN)Cc1ccco1 | CO[C](O)CN + [CH2]c1ccco1 | 305 |
| trimethylsilyl | COC(O)(Cc1ccco1)[Si](C)(C)C | CO[C](O)[Si](C)(C)C + [CH2]c1ccco1 | 286 |
| H | COC(O)Cc1ccco1 | CO[CH]O + [CH2]c1ccco1 | 312 |
| hydroxymethyl | COC(O)(CO)Cc1ccco1 | CO[C](O)CO + [CH2]c1ccco1 | 314 |
| chloro | COC(O)(Cl)Cc1ccco1 | CO[C](O)Cl + [CH2]c1ccco1 | 315 |

| substituent | molecule | product | bond dissociation enthalpy (kJ/mol) |
| --- | --- | --- | --- |
| methylthio | CSC(Cl)CCOC(F)(F)F | CS[CH]Cl + [CH2]COC(F)(F)F | 354 |
| dihydroxyboryl | OB(O)C(Cl)CCOC(F)(F)F | OB(O)[CH]Cl + [CH2]COC(F)(F)F | 350 |
| dimethylamino | CN(C)C(Cl)CCOC(F)(F)F | CN(C)[CH]Cl + [CH2]COC(F)(F)F | 371 |
| nitro | O=[N+]([O-])C(Cl)CCOC(F)(F)F | O=[N+]([O-])[CH]Cl + [CH2]COC(F)(F)F | 364 |
| chloromethyl | FC(F)(F)OCCC(Cl)CCl | [CH2]COC(F)(F)F + Cl[CH]CCl | 373 |

## Deprotonation enthalpy

| substituent | molecule | product | deprotonation enthalpy (kJ/mol) |
| --- | --- | --- | --- |
| methoxycarbonyl | COC(=O)CNC(=O)c1cccc(CO)c1 | COC(=O)C[N-]C(=O)c1cccc(CO)c1 | 1451 |
| cyano | N#CCNC(=O)c1cccc(CO)c1 | N#CC[N-]C(=O)c1cccc(CO)c1 | 1402 |
| aminomethyl | NCCNC(=O)c1cccc(CO)c1 | NCC[N-]C(=O)c1cccc(CO)c1 | 1455 |
| dimethylamino | CN(C)CNC(=O)c1cccc(CO)c1 | CN(C)C[N-]C(=O)c1cccc(CO)c1 | 1456 |
| tert-butyl | CC(C)(C)CNC(=O)c1cccc(CO)c1 | CC(C)(C)C[N-]C(=O)c1cccc(CO)c1 | 1458 |